# Geometry (computed, isolated molecules, Å, at the energy minimum)

30
C8H18O3S
H -1.9134 1.9245 -1.2672
S -2.8273 0.5551 0.4618
H 0.8099 -2.3541 1.6137
H -0.0876 0.7058 -3.1095
H 0.6845 -0.9482 2.6804
H -0.7647 1.3901 1.2630
H 1.3359 1.3247 1.8607
H 3.1500 -1.2819 -0.0182
H -1.5856 -1.4981 -0.4706
H -1.3203 -0.4207 -2.5017
O -3.0939 -0.5580 -0.5069
C -0.2933 -0.0753 -2.3813
H 2.8932 0.7652 1.2764
C -0.1646 -0.3181 0.0354
C 1.2632 -0.4765 0.6246
H -1.1728 -0.1972 1.9416
H 2.2656 -1.5406 2.2015
H 0.3842 -0.9102 -2.5469
C 2.1590 -1.1121 -0.4401
H -2.4407 2.8742 0.1592
C -2.6817 2.0518 -0.5126
C 1.8449 0.8851 1.0022
H 2.2691 -0.4550 -1.3014
O -0.6363 -1.5879 -0.2674
O -0.0951 0.5346 -1.1130
H 1.7868 1.5792 0.1652
H 1.7585 -2.0685 -0.7709
H -3.6614 2.2125 -0.9561
C -1.1099 0.3856 1.0250
C 1.2438 -1.3859 1.8532
SMILES: CO[C@](O)(C[S@@](C)=O)C(C)(C)C

22
C5H12O3S2
H 3.4976 -0.6309 -2.1855
H 1.7057 -0.2910 1.1853
C 0.7622 0.2372 1.0567
H -2.0332 -0.2504 -1.7582
H -2.0764 0.8383 1.3826
O -0.9129 -1.6942 1.8143
C -1.6191 0.7904 2.3646
H 0.9166 1.2947 1.2628
H 3.0000 -1.1342 -0.5647
H -2.2884 1.5132 -1.7718
H -0.4695 -1.6470 0.1328
C 2.6431 -0.8794 -1.5602
C 0.2765 0.0387 -0.3801
O -0.0251 -1.2779 -0.6604
O -0.8067 0.9128 -0.5504
H -2.3267 0.4616 3.1218
H -0.8972 0.8035 -2.6260
S -0.3128 -0.4335 2.3613
C -1.5459 0.7217 -1.7554
H -1.1933 1.7525 2.6452
H 2.1020 -1.7172 -1.9851
S 1.6036 0.5912 -1.5295
SMILES: CO[C@](O)(C[S@@](C)=O)SC

25
C8H12O3S2
O -1.6888 -0.1176 -0.1997
H 0.1866 3.7756 1.5925
S -0.9839 1.7260 1.9082
H 1.0358 2.6799 2.7369
C 0.0739 3.0791 2.4220
C 1.5259 -1.0094 -3.2339
O -0.9006 0.6975 2.9921
H -1.8722 -1.8320 -1.3645
C 1.4957 -1.6706 -1.0136
H -3.3666 -1.0558 -0.7930
S 0.2673 -0.0555 -2.5703
H -0.4218 3.5715 3.2545
C 2.0900 -1.8266 -2.2973
H 0.0340 1.8242 -0.2383
H 2.8923 -2.5143 -2.5145
H 1.7712 -0.9253 -4.2790
O -0.1494 -1.2043 1.1807
H -2.3671 -2.0045 0.3348
C 0.4942 -0.7429 -1.0098
H -0.4408 -0.7800 2.0091
H 1.1257 1.0847 0.9758
C -2.3534 -1.3336 -0.5213
C 0.1054 1.1263 0.5956
C -0.3323 -0.2774 0.1604
H 1.7788 -2.2150 -0.1272
SMILES: CO[C@](O)(C[S@](C)=O)c1cccs1